# Proton affinities (calculated, isolated molecules, 298.15 K, ±1.9 kJ/mol)

## CCCNS(C)(=O)=O

{"ion_formed": "CCCNS(C)(=O)=[OH+]", "atom": "O", "proton_affinity_kj_per_mol": 817}

## CCCS(=O)(=O)NC

{"ion_formed": "CCCS(=O)(=[OH+])NC", "atom": "O", "proton_affinity_kj_per_mol": 823}